# Proton affinities (computed, isolated molecules, 298.15 K, from a machine-learned potential, ±1.9 kJ/mol)

## NNc1ncc2ncncc2n1

ion formed: atom | proton affinity (kJ/mol)
NNc1ncc2ncncc2[nH+]1: N | 926.7
NNc1nc2cncnc2c[nH+]1: N | 907.9
NNc1ncc2nc[nH+]cc2n1: N | 903.0
NNc1ncc2[nH+]cncc2n1: N | 892.4
[NH3+]Nc1ncc2ncncc2n1: N | 864.9
N[NH2+]c1ncc2ncncc2n1: N | 839.6

## NNc1ncccn1

NNc1nccc[nH+]1: N | 948.7
[NH3+]Nc1ncccn1: N | 888.8
N[NH2+]c1ncccn1: N | 862.5

## NNc1ncn(C(=O)Nc2ccccc2)n1

NNc1ncn(C(=O)Nc2ccccc2)[nH+]1: N | 906.0
[NH3+]Nc1ncn(C(=O)Nc2ccccc2)n1: N | 871.3
NNc1ncn(C(=[OH+])Nc2ccccc2)n1: O | 867.7
N[NH2+]c1ncn(C(=O)Nc2ccccc2)n1: N | 848.0

## NNc1ncoc1C(=O)CN1COCc2ccncc21

NNc1ncoc1C(=O)CN1COCc2cc[nH+]cc21: N | 985.6
NNc1ncoc1C(=O)C[NH+]1COCc2ccncc21: N | 950.1
NNc1ncoc1C(=[OH+])CN1COCc2ccncc21: O | 938.2
[NH3+]Nc1ncoc1C(=O)CN1COCc2ccncc21: N | 926.9
NNc1[nH+]coc1C(=O)CN1COCc2ccncc21: N | 907.9
N[NH2+]c1ncoc1C(=O)CN1COCc2ccncc21: N | 891.0

## NNc1ncon1

NNc1nco[nH+]1: N | 875.1
NNc1noc[nH+]1: N | 857.8
[NH3+]Nc1ncon1: N | 834.8
N[NH2+]c1ncon1: N | 807.0

## NNc1nn[nH]n1

NNc1n[nH]n[nH+]1: N | 893.3
[NH3+]Nc1nn[nH]n1: N | 847.5
NNc1nn[nH][nH+]1: N | 843.7
N[NH2+]c1nn[nH]n1: N | 818.6
NNc1n[nH][nH+]n1: N | 805.7

## NNc1nnc(Cl)[nH]1

NNc1[nH]c(Cl)n[nH+]1: N | 944.3
[NH3+]Nc1nnc(Cl)[nH]1: N | 848.1
N[NH2+]c1nnc(Cl)[nH]1: N | 801.4

## NNc1nnc(O)o1

NNc1[nH+]nc(O)o1: N | 925.6
NNc1n[nH+]c(O)o1: N | 891.8
[NH3+]Nc1nnc(O)o1: N | 833.7
N[NH2+]c1nnc(O)o1: N | 791.2
NNc1nnc([OH2+])o1: O | 639.0

## NNc1nnc[nH]1

NNc1[nH]cn[nH+]1: N | 961.8
NNc1n[nH+]c[nH]1: N | 958.9
[NH3+]Nc1nnc[nH]1: N | 861.1
N[NH2+]c1nnc[nH]1: N | 814.3

## NNc1nnccc1S

NNc1[nH+]nccc1S: N | 965.9
NNc1n[nH+]ccc1S: N | 949.9
[NH3+]Nc1nnccc1S: N | 888.4
N[NH2+]c1nnccc1S: N | 847.6

## NNc1nnn(C=O)n1

NNc1nn(C=O)n[nH+]1: N | 867.1
NNc1nnn(C=O)[nH+]1: N | 844.1
[NH3+]Nc1nnn(C=O)n1: N | 825.1
NNc1nnn(C=[OH+])n1: O | 803.9
NNc1n[nH+]n(C=O)n1: N | 800.2
N[NH2+]c1nnn(C=O)n1: N | 796.1

## NNc1nnns1

NNc1[nH+]nns1: N | 886.4
NNc1n[nH+]ns1: N | 881.6
NNc1nn[nH+]s1: N | 866.8
[NH3+]Nc1nnns1: N | 816.5
N[NH2+]c1nnns1: N | 763.1